Reaction enthalpies from bond strengths, calculated (gas phase, 298.15 K, bond dissociation enthalpies in kcal/mol, machine-learned potential, ±0.5 kcal/mol):

O=[N+]([O-])CP[SiH3] + CCl -> C[N+](=O)[O-] + [SiH3]PCCl; broken N-C in O=[N+]([O-])CP[SiH3] 55.1, C-Cl in CCl 83.6; formed N-C in C[N+](=O)[O-] 60.5, C-Cl in [SiH3]PCCl 76.6; ΔH 138.7 - 137.1 = 1.6 kcal/mol

ClCc1cnns1 + ClCl -> Cl + ClC(Cl)c1cnns1; broken H-C in ClCc1cnns1 84.8, Cl-Cl in ClCl 57.8; formed H-Cl in Cl 103.0, C-Cl in ClC(Cl)c1cnns1 64.0; ΔH 142.6 - 167.0 = -24.4 kcal/mol

NCCCCl + OO -> OCCl + NCCO; broken C-C in NCCCCl 89.5, O-O in OO 50.1; formed C-O in OCCl 94.6, C-O in NCCO 96.7; ΔH 139.6 - 191.3 = -51.7 kcal/mol